Calculated geometry (isolated molecules, Å, at the energy minimum):

10
C3H3FN2S
H 2.339 1.018 -1.613
F -1.865 1.791 0.762
C 0.722 -0.001 -0.424
H 0.326 -1.981 0.189
C -1.004 0.843 0.435
N 0.051 -1.016 0.170
S 2.232 -0.267 -1.264
H -1.814 -1.059 1.283
C -1.092 -0.479 0.744
N 0.105 1.151 -0.281

Structure: Fc1c[nH]c(S)n1

19
C9H7FN2
F -3.800 2.175 0.831
C 0.452 -0.717 1.383
C 1.169 -0.482 -0.902
H -0.862 1.284 -2.306
H -0.264 -0.495 2.160
C -1.301 1.254 -1.327
C -2.728 1.665 0.263
H -3.044 2.473 -1.654
H 1.022 -0.086 -1.898
C -0.928 0.641 -0.161
C 0.244 -0.195 0.106
C 2.482 -1.788 0.639
H 3.348 -2.401 0.845
N -2.479 1.921 -1.037
H 1.717 -1.904 2.639
N -1.854 0.918 0.842
C 2.278 -1.272 -0.638
C 1.565 -1.508 1.645
H 2.985 -1.484 -1.428

Structure: Fc1nc(-c2ccccc2)c[nH]1